A relaxed molecule, calculated positions (Å). Atoms in the order of the SMILES, hydrogens last

CS(=O)(=O)CC[C@@H](Br)[C@H]1CO1

atom x y z
C1 1.220 -3.278 -0.502
S2 1.227 -1.525 -0.304
O3 2.421 -1.154 0.397
O4 0.947 -0.931 -1.582
C5 -0.156 -1.227 0.775
C6 -0.341 0.271 0.996
C7 -1.069 0.984 -0.132
Br8 -2.919 0.340 -0.238
C9 -1.093 2.462 0.081
C10 -0.054 3.291 -0.534
O11 -1.385 3.256 -1.057
H12 2.058 -3.502 -1.157
H13 1.360 -3.751 0.466
H14 0.286 -3.583 -0.967
H15 -1.042 -1.676 0.324
H16 0.076 -1.737 1.708
H17 0.638 0.741 1.122
H18 -0.891 0.420 1.926
H19 -0.641 0.751 -1.102
H20 -1.562 2.801 1.001
H21 0.693 2.818 -1.159
H22 0.230 4.223 -0.063

Angles: C1–S2–O3 108°, C1–S2–O4 108°, C1–S2–C5 103°, O3–S2–O4 119°, O3–S2–C5 108°, O4–S2–C5 109°, S2–C5–C6 110°, C5–C6–C7 114°, C6–C7–Br8 110°, C6–C7–C9 111°, Br8–C7–C9 109°, C7–C9–C10 119°, C7–C9–O11 116°, C10–C9–O11 59°, C9–C10–O11 59°, C9–O11–C10 62°